# Calculated reaction energies (gas phase, 298.15 K, ±3 kJ/mol)

reaction: type; reaction enthalpy (kJ/mol); ΔG (kJ/mol); log10 K
CSc1ccncn1 + O[N+](=O)[O-] = CSc1cc([N+](=O)[O-])ncn1 + O: nitration of the aromatic ring with nitric acid; -111.6; -106.1; 18.6
CSc1ccncn1 + ClCl = CSc1ncncc1Cl + Cl: chlorination of the aromatic ring; -116.6; -113.7; 19.9
CSc1ccncn1 + O[N+](=O)[O-] = CSc1ncncc1[N+](=O)[O-] + O: nitration of the aromatic ring with nitric acid; -104.5; -96.5; 16.9
CSc1ccncn1 + OO = CS(=O)c1ccncn1 + O: oxidation of the sulfur atom with hydrogen peroxide; -195.9; -189.8; 33.2
CSc1ccncn1 + ClCl = ClCSc1ccncn1 + Cl: chlorination of a saturated carbon; -106.0; -103.4; 18.1
CSc1ccncn1 + ClCl = CSc1cc(Cl)ncn1 + Cl: chlorination of the aromatic ring; -127.6; -125.6; 22.0